# Deprotonation enthalpies (computed, gas phase, 298.15 K, machine-learned potential, ±1.8 kJ/mol)

## O=CC(O)C=CO

{"ion_formed": "O=C[C-](O)C=CO", "atom": "C", "deprotonation_enthalpy_kj_per_mol": 1436.7}
{"ion_formed": "O=CC(O)C=C[O-]", "atom": "O", "deprotonation_enthalpy_kj_per_mol": 1438.7}

## O=CC=CC(Cl)C=O

{"ion_formed": "O=CC=C[C-](Cl)C=O", "atom": "C", "deprotonation_enthalpy_kj_per_mol": 1338.6}

## O=CCC=CC(F)F

{"ion_formed": "O=C[CH-]C=CC(F)F", "atom": "C", "deprotonation_enthalpy_kj_per_mol": 1412.9}

## O=CCC=CCCO

{"ion_formed": "O=C[CH-]C=CCCO", "atom": "C", "deprotonation_enthalpy_kj_per_mol": 1441.0}
{"ion_formed": "O=CCC=CCC[O-]", "atom": "O", "deprotonation_enthalpy_kj_per_mol": 1531.0}

## O=CCC=CCCl

{"ion_formed": "O=C[CH-]C=CCCl", "atom": "C", "deprotonation_enthalpy_kj_per_mol": 1430.0}

## O=CCC=CCl

{"ion_formed": "O=C[CH-]C=CCl", "atom": "C", "deprotonation_enthalpy_kj_per_mol": 1437.4}

## O=CCC=CF

{"ion_formed": "O=C[CH-]C=CF", "atom": "C", "deprotonation_enthalpy_kj_per_mol": 1456.6}

## O=CCC=C[SiH3]

{"ion_formed": "O=C[CH-]C=C[SiH3]", "atom": "C", "deprotonation_enthalpy_kj_per_mol": 1419.0}